Calculated conformers of C[Si](C)(C)[C@H]1C[C@H]1/C=C/Cl (isolated molecules, atoms numbered as in the SMILES, hydrogens last, ±0.4 kJ/mol)

conformer,shape,energy above the lowest (kJ/mol)
1,C1-Si2-C5-C6 -140°; C6-C7-C8-C9 -152°,0.00
2,C1-Si2-C5-C6 -12°; C6-C7-C8-C9 -24°,1.47